Reaction thermochemistry (calculated, gas phase, 298.15 K, ±3 kJ/mol)

reaction: type | ΔH (kJ/mol) | ΔG (kJ/mol)
COc1ccc2ccc(C(C)=O)cc2n1 + methanol (CO) ⇌ COc1ccc2ccc(C(C)(O)OC)cc2n1: addition of methanol to the carbonyl group | -29 | 27
COc1ccc2ccc(C(C)=O)cc2n1 + nitric acid (O[N+](=O)[O-]) ⇌ COc1ccc2cc([N+](=O)[O-])c(C(C)=O)cc2n1 + water (O): nitration of the aromatic ring with nitric acid | -101 | -96
CC(CC(=O)O)OC(=O)CS ⇌ CC(C)OC(=O)CS + carbon dioxide (O=C=O): loss of carbon dioxide | -31 | -77
CC(CC(=O)O)OC(=O)CS + methane (C) ⇌ CCC(C)OC(=O)CS + formic acid (O=CO): exchange of groups with methane | 38 | 28
NCC(CO)C(F)(F)F + chlorine (ClCl) ⇌ NC(Cl)C(CO)C(F)(F)F + hydrogen chloride (Cl): chlorination of a saturated carbon | -129 | -127
NCC(CO)C(F)(F)F + methane (C) ⇌ CC(F)(F)F + NCCCO: exchange of groups with methane | 4 | -2